Enthalpies of isomers (computed, isolated molecules, 298.15 K):

**C7H6F3NO (±0.02 eV)**

{"isomer": "Cc1cccnc1OC(F)(F)F", "delta_h_relative_to_the_lowest_isomer_listed_ev": 0.000}
{"isomer": "COc1ccncc1C(F)(F)F", "delta_h_relative_to_the_lowest_isomer_listed_ev": 0.679}
{"isomer": "N#CC/C=C/C(=O)CC(F)(F)F", "delta_h_relative_to_the_lowest_isomer_listed_ev": 0.916}
{"isomer": "C=CO[C@H](/C=C\\C#N)C(F)(F)F", "delta_h_relative_to_the_lowest_isomer_listed_ev": 1.958}

**C12H13F3 (±0.011 eV)**

{"isomer": "FC(F)(F)[C@H]1CCC[C@@H]1c1ccccc1", "delta_h_relative_to_the_lowest_isomer_listed_ev": 0.000}
{"isomer": "FC(F)(F)[C@H]1CCC[C@H]1c1ccccc1", "delta_h_relative_to_the_lowest_isomer_listed_ev": 0.138}

**C12H11F (±0.01 eV)**

{"isomer": "C=C/C=C/C=C/c1ccc(F)cc1", "delta_h_relative_to_the_lowest_isomer_listed_ev": 0.000}
{"isomer": "C=C/C=C\\C=C\\c1ccc(F)cc1", "delta_h_relative_to_the_lowest_isomer_listed_ev": 0.065}
{"isomer": "C=C/C=C/C=C\\c1ccc(F)cc1", "delta_h_relative_to_the_lowest_isomer_listed_ev": 0.102}
{"isomer": "C=C/C=C\\C=C/c1ccc(F)cc1", "delta_h_relative_to_the_lowest_isomer_listed_ev": 0.173}

**C14H12FNO2 (±0.03 eV)**

{"isomer": "O=C(O)[C@H](Cc1ccncc1)c1ccc(F)cc1", "delta_h_relative_to_the_lowest_isomer_listed_ev": 0.000}
{"isomer": "O=C(O)[C@H](Cc1ccc(F)cc1)c1ccncc1", "delta_h_relative_to_the_lowest_isomer_listed_ev": 0.016}
{"isomer": "O=[N+]([O-])c1ccc([C@H](F)Cc2ccccc2)cc1", "delta_h_relative_to_the_lowest_isomer_listed_ev": 2.981}

**C5H8N2O3S (±0.009 eV)**

{"isomer": "C[S@](=O)[C@@H]1NC(=O)[C@H]1C(N)=O", "delta_h_relative_to_the_lowest_isomer_listed_ev": 0.000}
{"isomer": "C[S@](=O)[C@H]1NC(=O)[C@H]1C(N)=O", "delta_h_relative_to_the_lowest_isomer_listed_ev": 0.027}
{"isomer": "C[S@](=O)[C@H]1NC(=O)[C@@H]1C(N)=O", "delta_h_relative_to_the_lowest_isomer_listed_ev": 0.042}
{"isomer": "C[S@](=O)[C@@H]1NC(=O)[C@@H]1C(N)=O", "delta_h_relative_to_the_lowest_isomer_listed_ev": 0.129}

**C14H18O2 (±0.03 eV)**

{"isomer": "Cc1ccc(/C(O)=C/C(=O)CC(C)C)cc1", "delta_h_relative_to_the_lowest_isomer_listed_ev": 0.000}
{"isomer": "Cc1ccc(CC(=O)C(=O)CC(C)C)cc1", "delta_h_relative_to_the_lowest_isomer_listed_ev": 0.293}
{"isomer": "CC(C)CC(=O)C(=O)CCc1ccccc1", "delta_h_relative_to_the_lowest_isomer_listed_ev": 0.402}
{"isomer": "C=C[C@H](CCO)O/C=C\\c1ccc(C)cc1", "delta_h_relative_to_the_lowest_isomer_listed_ev": 1.804}
{"isomer": "C=CO[C@H](/C=C/Cc1ccccc1)CCO", "delta_h_relative_to_the_lowest_isomer_listed_ev": 2.002}
{"isomer": "C=C[C@H](O/C=C\\CC)c1ccc(OC)cc1", "delta_h_relative_to_the_lowest_isomer_listed_ev": 2.347}
{"isomer": "C=CO[C@H](/C=C/COC)c1ccc(C)cc1", "delta_h_relative_to_the_lowest_isomer_listed_ev": 2.418}
{"isomer": "COc1ccc(/C=C\\OCC2CCC2)cc1", "delta_h_relative_to_the_lowest_isomer_listed_ev": 2.467}